**Calculated enthalpies of isomers (isolated molecules, 298.15 K)**

**C13H14N6O3 (±4 kJ/mol)**

{"isomer": "N[C@@H](CCO)N(C(=O)c1nc[nH]n1)c1noc2ccccc12", "enthalpy_above_the_lowest_of_these_kj_per_mol": 194}
{"isomer": "CCc1nccnc1NC(=O)Nc1nccnc1C(=O)OC", "enthalpy_above_the_lowest_of_these_kj_per_mol": 0}

**C5H10N2OS (±1.7 kJ/mol)**

{"isomer": "OCNC(=S)NC1CC1", "enthalpy_above_the_lowest_of_these_kj_per_mol": 0}
{"isomer": "CS[C@@H]1C[N@]1NC(C)=O", "enthalpy_above_the_lowest_of_these_kj_per_mol": 106}

**C14H18O (±3 kJ/mol)**

{"isomer": "CC/C(=C/c1ccc(OC)cc1)C1CC1", "enthalpy_above_the_lowest_of_these_kj_per_mol": 144}
{"isomer": "OC[C@@H]1CCC=C[C@H]1Cc1ccccc1", "enthalpy_above_the_lowest_of_these_kj_per_mol": 19}
{"isomer": "COC[C@@H]1C=CCC[C@H]1c1ccccc1", "enthalpy_above_the_lowest_of_these_kj_per_mol": 57}
{"isomer": "OCCC1=CCC[C@@H]1Cc1ccccc1", "enthalpy_above_the_lowest_of_these_kj_per_mol": 23}
{"isomer": "CC(C)(C)CC(=O)/C=C/c1ccccc1", "enthalpy_above_the_lowest_of_these_kj_per_mol": 0}